Tautomeric equilibria, calculated (isolated molecules, 298.15 K, ±1.4 kJ/mol)

tautomer A: tautomer B | ΔH (A to B) (kJ/mol) | ΔG (A to B) (kJ/mol)
- C=C(C)CC(=O)S: C=C(C)C=C(O)S | 61.1 | 61.2
- C=C(C)CC(=O)S: C=C(C)CC(O)=S | 19.2 | 20.1